Molecules relaxed and distorted, calculated positions (Å). Atoms in the order of the SMILES, hydrogens last

C#CCOC(=N)CC(F)(F)F

Relaxed:
| atom | x (Å) | y (Å) | z (Å) |
| --- | --- | --- | --- |
| C1 | 1.119 | -1.070 | -3.881 |
| C2 | 1.151 | -0.491 | -2.826 |
| C3 | 1.221 | 0.225 | -1.561 |
| O4 | 0.038 | -0.085 | -0.814 |
| C5 | -0.050 | 0.539 | 0.374 |
| N6 | 0.850 | 1.333 | 0.774 |
| C7 | -1.335 | 0.153 | 1.065 |
| C8 | -1.110 | -0.456 | 2.424 |
| F9 | -0.560 | 0.416 | 3.282 |
| F10 | -0.305 | -1.519 | 2.369 |
| F11 | -2.269 | -0.853 | 2.956 |
| H12 | 1.087 | -1.586 | -4.808 |
| H13 | 2.097 | -0.073 | -0.987 |
| H14 | 1.279 | 1.301 | -1.717 |
| H15 | 0.622 | 1.710 | 1.687 |
| H16 | -1.871 | -0.575 | 0.462 |
| H17 | -1.965 | 1.030 | 1.200 |

114.4 kcal/mol higher:
| atom | x (Å) | y (Å) | z (Å) |
| --- | --- | --- | --- |
| C1 | 1.106 | -1.017 | -3.914 |
| C2 | 1.138 | -0.412 | -2.763 |
| C3 | 1.218 | 0.141 | -1.664 |
| O4 | 0.141 | -0.204 | -0.859 |
| C5 | -0.017 | 0.527 | 0.365 |
| N6 | 0.820 | 1.345 | 0.700 |
| C7 | -1.296 | 0.099 | 1.218 |
| C8 | -0.991 | -0.381 | 2.444 |
| F9 | -0.660 | 0.423 | 3.199 |
| F10 | -0.358 | -1.466 | 2.342 |
| F11 | -2.219 | -0.892 | 2.893 |
| H12 | 1.066 | -1.654 | -4.744 |
| H13 | 2.054 | -0.090 | -0.994 |
| H14 | 1.286 | 1.260 | -1.872 |
| H15 | 0.674 | 1.828 | 1.718 |
| H16 | -1.856 | -0.592 | 0.401 |
| H17 | -2.012 | 0.922 | 1.154 |

O=C(/C=C(\O)[SiH3])Cc1ccco1

Relaxed:
| atom | x (Å) | y (Å) | z (Å) |
| --- | --- | --- | --- |
| O1 | -2.262 | 0.638 | -1.479 |
| C2 | -1.111 | 0.579 | -1.036 |
| C3 | -0.443 | -0.686 | -0.803 |
| C4 | -1.071 | -1.869 | -1.048 |
| O5 | -2.321 | -1.936 | -1.516 |
| Si6 | -0.262 | -3.539 | -0.733 |
| C7 | -0.362 | 1.870 | -0.750 |
| C8 | 0.488 | 1.812 | 0.463 |
| C9 | 1.827 | 1.868 | 0.676 |
| C10 | 2.019 | 1.714 | 2.088 |
| C11 | 0.781 | 1.576 | 2.618 |
| O12 | -0.167 | 1.633 | 1.645 |
| H13 | 0.564 | -0.688 | -0.413 |
| H14 | -2.627 | -1.002 | -1.628 |
| H15 | -1.033 | -4.261 | 0.294 |
| H16 | 1.111 | -3.287 | -0.265 |
| H17 | -0.250 | -4.317 | -1.984 |
| H18 | -1.104 | 2.664 | -0.685 |
| H19 | 0.276 | 2.078 | -1.610 |
| H20 | 2.581 | 2.003 | -0.078 |
| H21 | 2.948 | 1.710 | 2.628 |
| H22 | 0.417 | 1.439 | 3.619 |

128.0 kcal/mol higher:
| atom | x (Å) | y (Å) | z (Å) |
| --- | --- | --- | --- |
| O1 | -2.264 | 0.776 | -1.508 |
| C2 | -1.049 | 0.503 | -1.015 |
| C3 | -0.547 | -0.693 | -0.803 |
| C4 | -1.065 | -1.863 | -1.060 |
| O5 | -2.346 | -1.778 | -1.583 |
| Si6 | -0.190 | -3.597 | -0.675 |
| C7 | -0.453 | 1.911 | -0.723 |
| C8 | 0.557 | 1.781 | 0.515 |
| C9 | 1.813 | 1.850 | 0.586 |
| C10 | 2.075 | 1.681 | 2.145 |
| C11 | 0.710 | 1.689 | 2.569 |
| O12 | -0.208 | 1.747 | 1.617 |
| H13 | 0.651 | -0.654 | -0.428 |
| H14 | -2.573 | -0.989 | -1.448 |
| H15 | -1.082 | -4.351 | 0.425 |
| H16 | 1.120 | -3.452 | -0.381 |
| H17 | -0.224 | -4.210 | -1.972 |
| H18 | -1.089 | 2.702 | -0.637 |
| H19 | 0.357 | 1.962 | -1.693 |
| H20 | 2.469 | 2.039 | -0.071 |
| H21 | 2.886 | 1.750 | 2.686 |
| H22 | 0.359 | 1.534 | 3.668 |

CP(C)(=O)CC=O

94.7 kcal/mol higher:
| atom | x (Å) | y (Å) | z (Å) |
| --- | --- | --- | --- |
| C1 | -0.920 | 0.908 | 1.280 |
| P2 | -0.462 | -0.177 | -0.259 |
| C3 | -0.308 | 1.011 | -1.633 |
| O4 | -1.711 | -1.244 | -0.399 |
| C5 | 1.139 | -0.625 | -0.093 |
| C6 | 1.235 | -1.646 | 0.963 |
| O7 | 1.594 | -1.564 | 2.038 |
| H8 | -1.002 | 0.190 | 2.130 |
| H9 | -1.937 | 1.462 | 0.938 |
| H10 | -0.033 | 1.492 | 1.341 |
| H11 | -0.449 | 0.406 | -2.773 |
| H12 | -1.527 | 1.512 | -1.806 |
| H13 | 0.291 | 1.939 | -1.337 |
| H14 | 1.740 | 0.316 | 0.063 |
| H15 | 1.450 | -1.118 | -1.147 |
| H16 | 0.964 | -2.624 | 0.792 |

Relaxed:
| atom | x (Å) | y (Å) | z (Å) |
| --- | --- | --- | --- |
| C1 | -0.917 | 0.822 | 1.162 |
| P2 | -0.587 | -0.139 | -0.321 |
| C3 | -0.522 | 1.057 | -1.663 |
| O4 | -1.514 | -1.264 | -0.544 |
| C5 | 1.141 | -0.689 | -0.130 |
| C6 | 1.233 | -1.659 | 1.014 |
| O7 | 1.612 | -1.341 | 2.115 |
| H8 | -0.851 | 0.172 | 2.032 |
| H9 | -1.927 | 1.222 | 1.096 |
| H10 | -0.206 | 1.639 | 1.274 |
| H11 | -0.219 | 0.549 | -2.577 |
| H12 | -1.520 | 1.467 | -1.808 |
| H13 | 0.174 | 1.866 | -1.445 |
| H14 | 1.794 | 0.163 | 0.057 |
| H15 | 1.410 | -1.181 | -1.066 |
| H16 | 0.898 | -2.685 | 0.804 |

CN(C)CBC1CC1

119.2 kcal/mol higher:
| atom | x (Å) | y (Å) | z (Å) |
| --- | --- | --- | --- |
| C1 | 0.533 | -2.731 | -1.275 |
| N2 | 0.080 | -1.413 | -0.780 |
| C3 | -1.433 | -0.932 | -1.219 |
| C4 | 0.414 | -1.155 | 0.688 |
| B5 | 0.321 | 0.277 | 1.163 |
| C6 | 0.274 | 1.549 | 0.370 |
| C7 | 0.817 | 2.859 | 0.892 |
| C8 | -0.413 | 2.673 | 0.993 |
| H9 | 0.305 | -2.800 | -2.416 |
| H10 | 1.536 | -2.861 | -1.225 |
| H11 | -0.230 | -3.295 | -0.860 |
| H12 | -1.565 | -0.021 | -0.956 |
| H13 | -2.054 | -1.682 | -0.646 |
| H14 | -1.513 | -1.032 | -2.236 |
| H15 | -0.351 | -1.887 | 1.150 |
| H16 | 1.498 | -1.571 | 0.835 |
| H17 | 0.437 | 0.405 | 2.432 |
| H18 | 0.401 | 1.623 | -0.892 |
| H19 | 1.543 | 2.781 | 1.807 |
| H20 | 1.433 | 3.568 | 0.016 |
| H21 | -1.042 | 3.304 | 0.172 |
| H22 | -1.006 | 2.541 | 1.824 |

Relaxed:
| atom | x (Å) | y (Å) | z (Å) |
| --- | --- | --- | --- |
| C1 | 0.435 | -2.652 | -1.304 |
| N2 | 0.123 | -1.307 | -0.859 |
| C3 | -1.264 | -1.006 | -1.165 |
| C4 | 0.360 | -1.171 | 0.572 |
| B5 | 0.348 | 0.281 | 1.156 |
| C6 | 0.327 | 1.555 | 0.318 |
| C7 | 0.950 | 2.824 | 0.899 |
| C8 | -0.522 | 2.709 | 0.878 |
| H9 | 0.254 | -2.737 | -2.375 |
| H10 | 1.485 | -2.869 | -1.115 |
| H11 | -0.174 | -3.412 | -0.789 |
| H12 | -1.506 | 0.008 | -0.852 |
| H13 | -1.957 | -1.697 | -0.656 |
| H14 | -1.430 | -1.085 | -2.238 |
| H15 | -0.306 | -1.835 | 1.156 |
| H16 | 1.371 | -1.541 | 0.795 |
| H17 | 0.394 | 0.397 | 2.348 |
| H18 | 0.346 | 1.494 | -0.761 |
| H19 | 1.457 | 2.736 | 1.847 |
| H20 | 1.417 | 3.486 | 0.186 |
| H21 | -1.073 | 3.283 | 0.149 |
| H22 | -1.035 | 2.537 | 1.812 |

FCCC[C@H](Cl)Br

Relaxed:
| atom | x (Å) | y (Å) | z (Å) |
| --- | --- | --- | --- |
| F1 | -2.100 | 1.181 | -0.899 |
| C2 | -1.816 | -0.173 | -0.754 |
| C3 | -0.690 | -0.360 | 0.231 |
| C4 | 0.589 | 0.319 | -0.237 |
| C5 | 1.709 | 0.221 | 0.774 |
| Cl6 | 3.103 | 1.183 | 0.260 |
| Br7 | 2.254 | -1.625 | 1.051 |
| H8 | -2.726 | -0.660 | -0.412 |
| H9 | -1.551 | -0.555 | -1.740 |
| H10 | -0.525 | -1.430 | 0.359 |
| H11 | -0.996 | 0.041 | 1.200 |
| H12 | 0.401 | 1.380 | -0.406 |
| H13 | 0.931 | -0.109 | -1.181 |
| H14 | 1.417 | 0.581 | 1.754 |

5.4 kcal/mol higher:
| atom | x (Å) | y (Å) | z (Å) |
| --- | --- | --- | --- |
| F1 | -2.100 | 1.181 | -0.899 |
| C2 | -1.816 | -0.173 | -0.754 |
| C3 | -0.690 | -0.360 | 0.231 |
| C4 | 0.589 | 0.319 | -0.237 |
| C5 | 1.709 | 0.221 | 0.774 |
| Cl6 | 3.103 | 1.183 | 0.260 |
| Br7 | 2.309 | -1.810 | 1.079 |
| H8 | -2.726 | -0.660 | -0.412 |
| H9 | -1.551 | -0.555 | -1.740 |
| H10 | -0.525 | -1.430 | 0.359 |
| H11 | -0.996 | 0.041 | 1.200 |
| H12 | 0.401 | 1.380 | -0.406 |
| H13 | 0.931 | -0.109 | -1.181 |
| H14 | 1.417 | 0.581 | 1.754 |

COC/C=C\C=C\S(C)(=O)=O

210.3 kcal/mol higher:
| atom | x (Å) | y (Å) | z (Å) |
| --- | --- | --- | --- |
| C1 | -3.133 | -1.372 | 1.055 |
| O2 | -3.159 | -0.229 | 1.807 |
| C3 | -1.849 | 0.425 | 1.670 |
| C4 | -1.646 | 1.132 | 0.587 |
| C5 | -1.018 | 1.052 | -0.371 |
| C6 | 0.354 | 0.324 | -0.363 |
| C7 | 1.316 | 0.395 | -1.343 |
| S8 | 2.677 | -0.873 | -1.351 |
| C9 | 3.759 | 0.258 | -1.173 |
| O10 | 2.356 | -1.618 | -0.167 |
| O11 | 2.659 | -1.479 | -2.480 |
| H12 | -2.381 | -2.090 | 1.099 |
| H13 | -4.351 | -1.931 | 1.394 |
| H14 | -3.141 | -0.935 | -0.053 |
| H15 | -1.481 | 1.085 | 2.651 |
| H16 | -0.992 | -0.355 | 1.850 |
| H17 | -2.486 | 1.907 | 0.483 |
| H18 | -1.167 | 1.708 | -1.461 |
| H19 | 0.439 | -0.373 | 0.410 |
| H20 | 1.274 | 0.883 | -2.236 |
| H21 | 4.873 | -0.432 | -1.139 |
| H22 | 3.766 | 0.611 | 0.041 |
| H23 | 3.969 | 1.002 | -1.714 |

Relaxed:
| atom | x (Å) | y (Å) | z (Å) |
| --- | --- | --- | --- |
| C1 | -3.175 | -1.338 | 1.098 |
| O2 | -3.101 | -0.229 | 1.972 |
| C3 | -1.884 | 0.476 | 1.833 |
| C4 | -1.842 | 1.251 | 0.551 |
| C5 | -0.903 | 1.189 | -0.406 |
| C6 | 0.266 | 0.328 | -0.378 |
| C7 | 1.188 | 0.325 | -1.348 |
| S8 | 2.523 | -0.808 | -1.290 |
| C9 | 3.929 | 0.223 | -1.007 |
| O10 | 2.355 | -1.647 | -0.138 |
| O11 | 2.662 | -1.382 | -2.595 |
| H12 | -2.361 | -2.041 | 1.293 |
| H13 | -4.126 | -1.827 | 1.290 |
| H14 | -3.132 | -1.031 | 0.051 |
| H15 | -1.847 | 1.169 | 2.673 |
| H16 | -1.037 | -0.210 | 1.925 |
| H17 | -2.681 | 1.922 | 0.405 |
| H18 | -1.010 | 1.824 | -1.278 |
| H19 | 0.405 | -0.362 | 0.443 |
| H20 | 1.147 | 0.954 | -2.228 |
| H21 | 4.789 | -0.442 | -1.004 |
| H22 | 3.820 | 0.716 | -0.045 |
| H23 | 4.012 | 0.941 | -1.818 |

N#Cc1ccc(OC(=O)CC(=O)O)cc1

Relaxed:
| atom | x (Å) | y (Å) | z (Å) |
| --- | --- | --- | --- |
| N1 | -4.228 | 1.446 | 3.716 |
| C2 | -3.470 | 1.120 | 2.903 |
| C3 | -2.532 | 0.716 | 1.896 |
| C4 | -1.185 | 0.547 | 2.228 |
| C5 | -0.278 | 0.157 | 1.257 |
| C6 | -0.734 | -0.054 | -0.037 |
| O7 | 0.154 | -0.507 | -1.005 |
| C8 | 1.136 | 0.357 | -1.375 |
| O9 | 1.169 | 1.513 | -1.074 |
| C10 | 2.174 | -0.365 | -2.188 |
| C11 | 3.115 | -1.088 | -1.257 |
| O12 | 3.049 | -1.081 | -0.059 |
| O13 | 4.059 | -1.749 | -1.948 |
| C14 | -2.064 | 0.108 | -0.386 |
| C15 | -2.971 | 0.496 | 0.590 |
| H16 | -0.859 | 0.720 | 3.243 |
| H17 | 0.768 | 0.016 | 1.484 |
| H18 | 2.739 | 0.353 | -2.776 |
| H19 | 1.717 | -1.092 | -2.856 |
| H20 | 4.629 | -2.180 | -1.296 |
| H21 | -2.376 | -0.068 | -1.403 |
| H22 | -4.013 | 0.630 | 0.345 |

245.3 kcal/mol higher:
| atom | x (Å) | y (Å) | z (Å) |
| --- | --- | --- | --- |
| N1 | -4.107 | 1.531 | 3.882 |
| C2 | -3.527 | 1.035 | 3.059 |
| C3 | -2.689 | 0.815 | 1.863 |
| C4 | -1.159 | 0.509 | 2.269 |
| C5 | -0.216 | 0.132 | 1.126 |
| C6 | -0.753 | -0.079 | 0.000 |
| O7 | 0.223 | -0.478 | -1.002 |
| C8 | 1.006 | 0.300 | -1.494 |
| O9 | 1.062 | 1.511 | -1.115 |
| C10 | 2.284 | -0.304 | -1.999 |
| C11 | 3.006 | -1.228 | -1.038 |
| O12 | 3.150 | -1.251 | 0.266 |
| O13 | 4.014 | -1.495 | -2.024 |
| C14 | -2.293 | 0.017 | -0.397 |
| C15 | -3.038 | 0.388 | 0.491 |
| H16 | -1.070 | 0.652 | 3.165 |
| H17 | 0.577 | 0.045 | 1.599 |
| H18 | 2.688 | 0.419 | -2.913 |
| H19 | 1.724 | -1.102 | -2.790 |
| H20 | 4.793 | -2.128 | -1.219 |
| H21 | -2.220 | 0.093 | -1.431 |
| H22 | -4.061 | 0.578 | 0.357 |

C#C/C=C/C=C\C=C\CO

31.2 kcal/mol higher:
| atom | x (Å) | y (Å) | z (Å) |
| --- | --- | --- | --- |
| C1 | -2.876 | -4.155 | -0.348 |
| C2 | -2.535 | -3.252 | 0.322 |
| C3 | -2.053 | -2.161 | 1.085 |
| C4 | -1.277 | -1.226 | 0.764 |
| C5 | -0.659 | -0.212 | 1.627 |
| C6 | 0.063 | 0.821 | 1.255 |
| C7 | 0.581 | 1.069 | -0.108 |
| C8 | 1.397 | 2.067 | -0.345 |
| C9 | 1.890 | 2.381 | -1.725 |
| O10 | 3.400 | 2.347 | -1.670 |
| H11 | -3.247 | -4.996 | -1.025 |
| H12 | -2.319 | -2.313 | 2.139 |
| H13 | -0.953 | -1.234 | -0.360 |
| H14 | -1.080 | -0.316 | 2.571 |
| H15 | 0.360 | 1.522 | 2.067 |
| H16 | 0.386 | 0.432 | -0.868 |
| H17 | 1.686 | 2.825 | 0.437 |
| H18 | 1.647 | 1.608 | -2.400 |
| H19 | 1.645 | 3.311 | -2.043 |
| H20 | 3.624 | 1.465 | -1.298 |

Relaxed:
| atom | x (Å) | y (Å) | z (Å) |
| --- | --- | --- | --- |
| C1 | -2.902 | -4.183 | -0.382 |
| C2 | -2.485 | -3.288 | 0.314 |
| C3 | -2.011 | -2.245 | 1.155 |
| C4 | -1.211 | -1.250 | 0.721 |
| C5 | -0.739 | -0.201 | 1.594 |
| C6 | 0.068 | 0.822 | 1.238 |
| C7 | 0.616 | 1.060 | -0.082 |
| C8 | 1.410 | 2.103 | -0.366 |
| C9 | 1.990 | 2.353 | -1.718 |
| O10 | 3.413 | 2.374 | -1.690 |
| H11 | -3.264 | -4.969 | -0.998 |
| H12 | -2.318 | -2.273 | 2.194 |
| H13 | -0.915 | -1.245 | -0.319 |
| H14 | -1.072 | -0.254 | 2.624 |
| H15 | 0.341 | 1.542 | 2.001 |
| H16 | 0.370 | 0.366 | -0.878 |
| H17 | 1.680 | 2.806 | 0.416 |
| H18 | 1.621 | 1.607 | -2.427 |
| H19 | 1.700 | 3.337 | -2.085 |
| H20 | 3.707 | 1.542 | -1.313 |